# Calculated isomers (isolated molecules, 298.15 K)

## C13H11F3O (±1.1 kJ/mol)

{"isomer": "O=C[C@@H]1C[C@@H]1/C=C\\c1ccc(C(F)(F)F)cc1", "delta_h_relative_to_the_lowest_isomer_listed_kj_per_mol": 9.9}
{"isomer": "O=C[C@@H]1C[C@H]1/C=C\\c1ccc(C(F)(F)F)cc1", "delta_h_relative_to_the_lowest_isomer_listed_kj_per_mol": 4.3}
{"isomer": "O=C[C@@H]1C[C@@H]1/C=C/c1ccc(C(F)(F)F)cc1", "delta_h_relative_to_the_lowest_isomer_listed_kj_per_mol": 0.0}
{"isomer": "O=C[C@@H]1C[C@H]1/C=C/c1ccc(C(F)(F)F)cc1", "delta_h_relative_to_the_lowest_isomer_listed_kj_per_mol": 2.2}

## C17H25N3O3S (±1.4 kJ/mol)

{"isomer": "COc1cnc(C)nc1C(=O)O[C@@H]1CCCC[C@@H]2CSCC[C@@H]2N1", "delta_h_relative_to_the_lowest_isomer_listed_kj_per_mol": 17.0}
{"isomer": "COc1cnc(C)nc1C(=O)O[C@@H]1CCCC[C@H]2CSCC[C@H]2N1", "delta_h_relative_to_the_lowest_isomer_listed_kj_per_mol": 8.2}
{"isomer": "COc1cnc(C)nc1C(=O)O[C@@H]1CCCC[C@H]2CSCC[C@@H]2N1", "delta_h_relative_to_the_lowest_isomer_listed_kj_per_mol": 10.2}
{"isomer": "COc1cnc(C)nc1C(=O)O[C@@H]1CCCC[C@@H]2CSCC[C@H]2N1", "delta_h_relative_to_the_lowest_isomer_listed_kj_per_mol": 0.0}

## C6H5N3O (±1.9 kJ/mol)

{"isomer": "[N-]=[N+]=Nc1ccc(O)cc1", "delta_h_relative_to_the_lowest_isomer_listed_kj_per_mol": 14.0}
{"isomer": "C#Cc1cc(C(N)=O)[nH]n1", "delta_h_relative_to_the_lowest_isomer_listed_kj_per_mol": 0.0}

## C10H16O (±0.9 kJ/mol)

{"isomer": "C=C(C)/C=C\\OCC1CCC1", "delta_h_relative_to_the_lowest_isomer_listed_kj_per_mol": 10.5}
{"isomer": "C=C(C)/C=C/OCC1CCC1", "delta_h_relative_to_the_lowest_isomer_listed_kj_per_mol": 0.0}